## Enthalpies of isomers of C7H6S2, computed (gas phase, 298.15 K, from a machine-learned potential, ±0.4 kcal/mol)

isomer,enthalpy above the lowest of these (kcal/mol)
SCC#Cc1cccs1,0.0
SC1=C[C@@H]1c1cccs1,16.2